Electron affinities of radicals (computed, gas phase, 298.15 K, machine-learned potential, ±0.03 eV)

radical: anion; electron affinity (eV)
[O]c1ccnc(OC2CCNC3NCCC32)c1: [O-]c1ccnc(OC2CCNC3NCCC32)c1; 3.080
Oc1ccnc(OC2CC[N]C3NCCC32)c1: Oc1ccnc(OC2CC[N-]C3NCCC32)c1; 1.109
Oc1ccnc(OC2CCNC3[N]CCC32)c1: Oc1ccnc(OC2CCNC3[N-]CCC32)c1; 0.975